## Reaction thermochemistry, computed (isolated molecules, 298.15 K, ±0.8 kcal/mol)

| reaction | ΔH (kcal/mol) | Gibbs energy of reaction (kcal/mol) |
| --- | --- | --- |
| CCCC(SC)C(=O)NCSC + OO ⇌ CCCC(C(=O)NCSC)S(C)=O + O | -53.2 | -51.5 |
| CCCC(SC)C(=O)NCSC + ClCl ⇌ CCCC(SC)C(=O)NCSCCl + Cl | -26.7 | -25.5 |
| CCCC(SC)C(=O)NCSC + ClCl ⇌ CSCNC(=O)C(CC(C)Cl)SC + Cl | -31.1 | -30.4 |
| CCCC(SC)C(=O)NCSC + OO ⇌ CCCC(SC)C(=O)NCS(C)=O + O | -53.2 | -51.3 |
| CCCC(SC)C(=O)NCSC + C ⇌ CCCC + CSCNC(=O)CSC | 4.4 | 2.2 |
| CCCC(SC)C(=O)NCSC + C ⇌ CCC + CSCNC(=O)C(C)SC | 4.9 | 2.8 |
| CCCC(SC)C(=O)NCSC + O ⇌ CCCC(SC)C(=O)O + CSCN | 8.0 | 5.8 |